Distorted molecules, computed positions (Å), relaxed positions (Å), forces (eV/Å, ±0.009) and work on the way back, half of force times distance (eV). Atoms in the order of the SMILES, hydrogens last

## O=CC[C@@H](C=O)c1ccc([N+](=O)[O-])cc1

Positions:
O1 -1.49 -3.00 -2.78
C2 -0.69 -2.13 -2.92
C3 -0.10 -1.13 -2.21
C4 -0.52 -1.21 -0.78
C5 0.16 -2.63 -0.34
O6 1.10 -3.05 -0.66
C7 -0.18 -0.01 0.14
C8 -1.19 0.63 0.81
C9 -0.91 1.70 1.58
C10 0.53 1.98 1.79
N11 0.86 3.24 2.59
O12 1.85 3.53 2.75
O13 -0.17 3.81 3.06
C14 1.37 1.42 1.14
C15 1.04 0.12 0.34
H16 -0.38 -2.17 -4.23
H17 0.91 -0.98 -2.23
H18 -0.63 0.00 -2.57
H19 -1.64 -1.46 -0.64
H20 -0.35 -2.93 0.78
H21 -2.19 0.36 0.75
H22 -1.65 2.46 2.15
H23 2.47 1.51 1.37
H24 1.98 -0.35 -0.12

Relaxed positions:
O1 -1.45 -3.01 -2.69
C2 -0.70 -2.15 -3.06
C3 -0.17 -1.06 -2.16
C4 -0.56 -1.28 -0.71
C5 0.14 -2.51 -0.15
O6 1.12 -3.00 -0.64
C7 -0.22 -0.10 0.17
C8 -1.23 0.66 0.77
C9 -0.92 1.75 1.57
C10 0.42 2.08 1.75
N11 0.75 3.23 2.59
O12 1.94 3.51 2.72
O13 -0.17 3.85 3.11
C14 1.44 1.35 1.17
C15 1.12 0.26 0.38
H16 -0.35 -2.11 -4.11
H17 0.91 -1.02 -2.27
H18 -0.56 -0.11 -2.53
H19 -1.64 -1.46 -0.64
H20 -0.29 -2.90 0.79
H21 -2.26 0.39 0.61
H22 -1.68 2.34 2.04
H23 2.47 1.63 1.35
H24 1.90 -0.33 -0.07

Forces:
O1 -0.75 -0.16 2.61
C2 -0.41 -3.70 -9.97
C3 -3.34 7.21 3.09
C4 -2.02 -2.22 1.45
C5 -14.14 7.88 9.52
O6 13.15 -6.22 -5.74
C7 -4.89 -5.98 -3.39
C8 -1.15 1.96 1.02
C9 0.50 2.76 2.60
C10 -10.13 6.30 4.52
N11 -20.44 -5.91 -2.30
O12 20.03 5.65 2.80
O13 0.50 -0.12 -0.31
C14 10.37 -8.99 -5.42
C15 9.42 5.40 2.06
H16 0.11 0.89 3.06
H17 2.62 0.01 -0.89
H18 1.58 -3.21 0.26
H19 1.60 0.51 -0.63
H20 0.60 0.00 -2.37
H21 -1.42 -0.65 -0.62
H22 1.59 -2.32 -1.48
H23 -1.28 0.55 -0.53
H24 -2.10 0.36 0.65

Work:
O1 0.10
C2 0.74
C3 0.45
C4 0.17
C5 1.52
O6 -0.08
C7 0.32
C8 0.03
C9 0.05
C10 0.78
N11 1.15
O12 0.80
O13 -0.01
C14 0.60
C15 0.80
H16 0.21
H17 0.02
H18 0.24
H19 0.00
H20 0.01
H21 0.08
H22 0.20
H23 0.04
H24 0.10

Sum of the work: 8.31 eV. Energy above the relaxed shape: 8.06 eV

## FC(F)(F)O[C@@H]1CCCO1

Positions:
F1 0.57 2.84 0.36
C2 1.03 1.92 1.21
F3 2.31 2.11 1.45
F4 0.34 2.14 2.35
O5 0.85 0.68 0.82
C6 -0.55 0.29 0.47
C7 -0.48 -1.26 0.49
C8 0.05 -1.58 -0.85
C9 -0.44 -0.44 -1.72
O10 -0.83 0.62 -0.83
H11 -1.24 0.76 1.15
H12 0.05 -1.67 1.34
H13 -1.57 -1.57 0.57
H14 1.16 -1.54 -0.81
H15 -0.27 -2.57 -1.22
H16 0.24 -0.08 -2.46
H17 -1.37 -0.71 -2.26

Relaxed positions:
F1 0.59 2.84 0.35
C2 1.01 1.93 1.22
F3 2.30 2.13 1.45
F4 0.35 2.16 2.36
O5 0.85 0.67 0.79
C6 -0.50 0.27 0.46
C7 -0.51 -1.25 0.51
C8 0.08 -1.57 -0.87
C9 -0.48 -0.44 -1.73
O10 -0.83 0.62 -0.83
H11 -1.18 0.76 1.15
H12 0.06 -1.64 1.34
H13 -1.54 -1.58 0.58
H14 1.16 -1.53 -0.83
H15 -0.22 -2.55 -1.23
H16 0.25 -0.06 -2.45
H17 -1.38 -0.73 -2.26

Forces:
F1 0.45 0.04 -0.15
C2 -1.07 -0.01 0.62
F3 0.27 0.38 -0.10
F4 0.20 0.35 0.32
O5 -0.65 -0.69 -0.70
C6 1.45 -1.00 -0.58
C7 -2.61 0.69 1.05
C8 1.59 -0.60 -1.06
C9 -2.00 -0.18 0.01
O10 0.11 0.17 0.40
H11 0.03 0.18 0.09
H12 0.21 0.03 0.14
H13 1.11 0.16 -0.05
H14 -0.59 -0.26 -0.06
H15 0.24 0.50 0.13
H16 0.81 0.27 -0.28
H17 0.44 -0.03 0.21

Work:
F1 0.01
C2 0.01
F3 0.00
F4 0.01
O5 0.01
C6 0.05
C7 0.05
C8 0.03
C9 0.04
O10 0.00
H11 0.00
H12 0.00
H13 0.02
H14 0.00
H15 0.01
H16 0.01
H17 0.00

Sum of the work: 0.25 eV. Energy above the relaxed shape: 0.22 eV

## C/C=C/C=C\C=O

Positions:
C1 2.34 0.85 -1.45
C2 0.76 1.02 -0.76
C3 0.21 0.02 -0.01
C4 -1.11 0.17 0.44
C5 -1.79 -0.56 1.14
C6 -1.47 -1.79 1.44
O7 -2.35 -2.62 2.18
H8 2.71 1.68 -1.03
H9 2.26 0.94 -2.53
H10 2.69 -0.09 -1.32
H11 0.42 2.04 -0.95
H12 0.67 -0.68 0.04
H13 -1.64 1.33 0.20
H14 -2.84 -0.27 1.47
H15 -0.54 -2.15 1.31

Relaxed positions:
C1 2.18 0.90 -1.41
C2 0.81 1.06 -0.83
C3 0.17 0.11 -0.13
C4 -1.15 0.33 0.41
C5 -1.91 -0.53 1.13
C6 -1.50 -1.88 1.50
O7 -2.21 -2.63 2.15
H8 2.86 1.66 -1.01
H9 2.15 1.04 -2.50
H10 2.59 -0.08 -1.20
H11 0.31 2.01 -0.98
H12 0.66 -0.84 0.03
H13 -1.57 1.31 0.21
H14 -2.89 -0.23 1.47
H15 -0.51 -2.22 1.17

Forces:
C1 -6.62 -0.27 -1.22
C2 3.48 -1.45 -1.08
C3 -8.45 17.05 -3.53
C4 2.77 10.46 -5.02
C5 -9.21 -0.63 4.22
C6 -5.77 -8.51 6.67
O7 4.43 4.03 -3.88
H8 2.69 2.67 1.50
H9 -0.22 0.50 0.10
H10 1.40 -2.23 1.27
H11 -0.69 -0.38 0.23
H12 9.79 -15.86 1.44
H13 1.81 -3.44 0.51
H14 1.43 -0.33 -0.48
H15 3.14 -1.60 -0.75

Work:
C1 0.50
C2 0.10
C3 1.15
C4 0.86
C5 0.52
C6 0.67
O7 0.35
H8 0.19
H9 0.04
H10 0.00
H11 0.04
H12 1.21
H13 0.10
H14 -0.04
H15 0.16

Sum of the work: 5.83 eV. Energy above the relaxed shape: 5.83 eV

## C=CO[C@@H](/C=C\Br)CCO

Positions:
C1 -1.36 1.98 1.16
C2 -0.24 2.10 0.46
O3 0.47 1.12 -0.18
C4 -0.07 -0.20 -0.11
C5 -1.27 -0.26 -1.07
C6 -2.38 -0.99 -0.76
Br7 -2.67 -1.96 0.84
C8 1.02 -1.16 -0.56
C9 2.29 -1.06 0.25
O10 3.08 0.07 -0.09
H11 -1.89 1.05 1.29
H12 -1.78 2.87 1.61
H13 0.26 3.06 0.33
H14 -0.34 -0.42 0.92
H15 -1.21 0.22 -1.95
H16 -3.21 -1.07 -1.45
H17 0.60 -2.17 -0.47
H18 1.25 -0.99 -1.62
H19 2.05 -1.05 1.32
H20 2.92 -1.93 0.06
H21 2.49 0.83 -0.08

Relaxed positions:
C1 -1.36 1.98 1.16
C2 -0.24 2.10 0.46
O3 0.47 1.12 -0.18
C4 -0.07 -0.20 -0.11
C5 -1.28 -0.30 -1.00
C6 -2.38 -0.99 -0.76
Br7 -2.67 -1.96 0.84
C8 1.02 -1.16 -0.56
C9 2.29 -1.06 0.25
O10 3.08 0.07 -0.09
H11 -1.89 1.05 1.29
H12 -1.78 2.87 1.61
H13 0.26 3.06 0.33
H14 -0.34 -0.42 0.92
H15 -1.21 0.22 -1.95
H16 -3.21 -1.07 -1.45
H17 0.60 -2.17 -0.47
H18 1.25 -0.99 -1.62
H19 2.05 -1.05 1.32
H20 2.92 -1.93 0.06
H21 2.49 0.83 -0.08

Forces:
C1 0.00 -0.01 -0.01
C2 0.01 -0.01 0.01
O3 0.17 0.11 0.13
C4 -0.41 0.31 -1.05
C5 -1.14 -3.44 5.45
C6 1.28 1.18 -0.98
Br7 0.18 0.18 -0.19
C8 0.01 -0.03 0.02
C9 0.00 -0.01 -0.02
O10 0.00 0.00 0.00
H11 0.00 0.01 0.00
H12 0.00 0.00 0.00
H13 0.00 -0.01 0.00
H14 -0.20 0.00 -0.15
H15 0.21 1.78 -3.26
H16 -0.14 -0.10 0.04
H17 0.00 0.02 -0.01
H18 0.01 0.00 0.02
H19 0.00 0.00 0.01
H20 0.00 0.01 0.01
H21 0.00 0.00 0.00

Work:
C1 0.00
C2 0.00
O3 0.00
C4 0.00
C5 0.27
C6 0.00
Br7 0.00
C8 0.00
C9 0.00
O10 0.00
H11 0.00
H12 0.00
H13 0.00
H14 0.00
H15 0.00
H16 0.00
H17 0.00
H18 0.00
H19 0.00
H20 0.00
H21 0.00

Sum of the work: 0.27 eV. Energy above the relaxed shape: 0.27 eV